Reaction thermochemistry, computed (gas phase, 298.15 K, ±3 kJ/mol):

reaction	type	ΔH (kJ/mol)	Gibbs energy of reaction (kJ/mol)
CSC1COC(S)C1 + ClCl (chlorine) = SC1CC(SCCl)CO1 + Cl (hydrogen chloride)	chlorination of a saturated carbon	-114	-111
CSC1COC(S)C1 + ClCl (chlorine) = CSC1(Cl)COC(S)C1 + Cl (hydrogen chloride)	chlorination of a saturated carbon	-125	-121
CSC1COC(S)C1 + OO (hydrogen peroxide) = CS(=O)C1COC(S)C1 + O (water)	oxidation of the sulfur atom with hydrogen peroxide	-221	-214